## Bonds broken and formed (computed, isolated molecules, 298.15 K, bond dissociation enthalpies in kJ/mol, machine-learned potential, ±2 kJ/mol)

CC(=O)Nc1cc(Cc2ccccc2)no1 + water, O → CC(=O)Nc1cc(CO)no1 + benzene, c1ccccc1; broken C-C in CC(=O)Nc1cc(Cc2ccccc2)no1 394.1, O-H in water, O 496.4; formed C-O in CC(=O)Nc1cc(CO)no1 351.6, C-H in benzene, c1ccccc1 471.0; ΔH 890.5 - 822.6 = 67.9 kJ/mol

Cc1coc(CCO)n1 + chloromethane, CCl → ethanol, CCO + Cc1coc(CCl)n1; broken C-C in Cc1coc(CCO)n1 324.6, C-Cl in chloromethane, CCl 349.7; formed C-C in ethanol, CCO 363.9, C-Cl in Cc1coc(CCl)n1 288.8; ΔH 674.3 - 652.7 = 21.6 kJ/mol

N#Cc1ccc(C2NC2C(F)F)cc1 + hydrogen peroxide, OO → OC(F)F + N#Cc1ccc(C2NC2O)cc1; broken C-C in N#Cc1ccc(C2NC2C(F)F)cc1 419.1, O-O in hydrogen peroxide, OO 209.5; formed C-O in OC(F)F 468.1, C-O in N#Cc1ccc(C2NC2O)cc1 435.7; ΔH 628.6 - 903.8 = -275.2 kJ/mol

C=CCCCCCNC(C)=O + chlorine, ClCl → vinyl chloride, C=CCl + CC(=O)NCCCCCCl; broken C-C in C=CCCCCCNC(C)=O 418.5, Cl-Cl in chlorine, ClCl 242.0; formed C-Cl in vinyl chloride, C=CCl 396.0, C-Cl in CC(=O)NCCCCCCl 360.7; ΔH 660.5 - 756.7 = -96.2 kJ/mol

CCNC(=O)c1cccc(N)c1 + hydrogen peroxide, OO → CCNC(=O)O + Nc1cccc(O)c1; broken C-C in CCNC(=O)c1cccc(N)c1 424.2, O-O in hydrogen peroxide, OO 209.5; formed C-O in CCNC(=O)O 457.1, C-O in Nc1cccc(O)c1 466.8; ΔH 633.7 - 923.9 = -290.2 kJ/mol

COc1cc([N+](=O)[O-])c(C(C)(C)C)o1 + hydrogen, [H][H] → CC(C)(C)c1oc(O)cc1[N+](=O)[O-] + methane, C; broken O-C in COc1cc([N+](=O)[O-])c(C(C)(C)C)o1 203.0, H-H in hydrogen, [H][H] 435.4; formed O-H in CC(C)(C)c1oc(O)cc1[N+](=O)[O-] 290.8, C-H in methane, C 438.0; ΔH 638.4 - 728.8 = -90.4 kJ/mol